Calculated conformers (gas phase, atoms numbered as in the SMILES, hydrogens last, ±0.4 kJ/mol):

**N#CCC[P@@H]c1ccco1**

conformer: shape | ΔE (kJ/mol)
1: C2-C3-C4-P5 179°; C3-C4-P5-C6 71°; C4-P5-C6-C7 -130° | 0.00
2: C2-C3-C4-P5 -177°; C3-C4-P5-C6 -50°; C4-P5-C6-C7 -114° | 0.41
3: C2-C3-C4-P5 -77°; C3-C4-P5-C6 73°; C4-P5-C6-C7 -131° | 2.78
4: C2-C3-C4-P5 65°; C3-C4-P5-C6 -174°; C4-P5-C6-C7 -129° | 3.97
5: C2-C3-C4-P5 -65°; C3-C4-P5-C6 -168°; C4-P5-C6-C7 -129° | 6.44

**CSc1c[nH]c2cc(C(=O)O)ccc12**

1: C1-S2-C3-C4 106°; C7-C8-C9-O10 0°; C8-C9-O11-H21 180° | 0.00
2: C1-S2-C3-C4 -106°; C7-C8-C9-O10 -179°; C8-C9-O11-H21 -180° | 0.67
3: C1-S2-C3-C4 1°; C7-C8-C9-O10 0°; C8-C9-O11-H21 -180° | 6.52
4: C1-S2-C3-C4 106°; C7-C8-C9-O10 17°; C8-C9-O11-H21 6° | 23.59

**FC(F)[C@@H]1CCCC[C@H]1C(F)F**

1: F1-C2-C4-C5 -55°; C8-C9-C10-F11 -167°; C2 on C4 equatorial; C10 on C9 equatorial | 0.00
2: F1-C2-C4-C5 -55°; C8-C9-C10-F11 63°; C2 on C4 equatorial; C10 on C9 equatorial | 3.82
3: F1-C2-C4-C5 -159°; C8-C9-C10-F11 -43°; C2 on C4 equatorial; C10 on C9 equatorial | 8.73
4: F1-C2-C4-C5 -173°; C8-C9-C10-F11 -173°; C2 on C4 axial; C10 on C9 axial | 9.48
5: F1-C2-C4-C5 62°; C8-C9-C10-F11 -58°; C2 on C4 axial; C10 on C9 axial | 9.81

**FC(F)[C@H]1CCCC[C@H]1C(F)F**

1: F1-C2-C4-C5 178°; C8-C9-C10-F11 -174°; C2 on C4 equatorial; C10 on C9 axial | 0.00
2: F1-C2-C4-C5 71°; C8-C9-C10-F11 -159°; C2 on C4 equatorial; C10 on C9 axial | 3.74
3: F1-C2-C4-C5 -75°; C8-C9-C10-F11 46°; C2 on C4 axial; C10 on C9 equatorial | 10.41
4: F1-C2-C4-C5 -58°; C8-C9-C10-F11 -163°; C2 on C4 equatorial; C10 on C9 axial | 14.90
5: F1-C2-C4-C5 178°; C8-C9-C10-F11 -178° | 20.58